Bonds broken and formed, computed (isolated molecules, 298.15 K, bond dissociation enthalpies in kcal/mol, ±0.6 kcal/mol)

C=CC(CCO)SC#N + Cl (hydrogen chloride) → N#CSC(Cl)CCO + C=C (ethylene)
Broken: C-C in C=CC(CCO)SC#N 97.1, Cl-H in Cl (hydrogen chloride) 103.0
Formed: C-Cl in N#CSC(Cl)CCO 77.9, C-H in C=C (ethylene) 110.5
ΔH = 200.1 - 188.4 = 11.7 kcal/mol

CC(=O)C(NC(=O)c1ccccc1)N(C)C + Br (hydrogen bromide) → CN(C)C(Br)NC(=O)c1ccccc1 + CC=O (acetaldehyde)
Broken: C-C in CC(=O)C(NC(=O)c1ccccc1)N(C)C 78.1, Br-H in Br (hydrogen bromide) 87.2
Formed: C-Br in CN(C)C(Br)NC(=O)c1ccccc1 67.9, C-H in CC=O (acetaldehyde) 89.1
ΔH = 165.3 - 157.0 = 8.3 kcal/mol